Calculated positions (pm) and forces (nN, ±0.014), a distorted molecule. Atoms in the order of the SMILES, hydrogens last

O=C(/C=C/c1ccncc1)OCCl

Energy above the relaxed shape: 944 zJ

21
positions, forces
O 218.5 41.3 -200.5 12.090 -2.489 -1.112
C 107.2 66.9 -200.2 -1.368 -6.228 15.437
C 26.0 35.7 -78.0 -8.086 6.225 -9.784
C 65.0 -18.4 28.6 -13.218 2.013 4.291
C -22.6 -40.6 139.6 1.071 -5.750 7.179
C 32.9 -124.3 256.7 -4.640 4.370 -3.323
C -58.2 -153.0 362.1 -0.196 4.945 -8.271
N -184.8 -112.0 365.5 -2.645 -0.451 -0.523
C -248.2 -52.7 256.6 32.930 -6.024 -1.467
C -159.5 -17.9 148.8 -4.511 -0.278 0.937
O 40.8 118.5 -284.0 -5.176 8.115 -15.489
C 126.9 146.0 -402.9 -3.324 4.876 -4.637
Cl 130.3 12.7 -517.8 -0.689 -0.318 0.379
H -80.2 75.8 -105.0 2.411 -1.660 2.223
H 153.2 -39.1 26.8 16.342 -4.594 1.251
H 138.5 -145.1 259.4 0.064 -0.470 0.115
H -17.1 -200.7 437.6 1.955 -3.669 6.355
H -331.0 -39.8 274.5 -24.545 4.617 3.293
H -224.2 18.7 73.4 0.711 1.370 -2.411
H 231.1 169.0 -393.2 0.236 -0.152 2.360
H 85.3 244.7 -464.6 0.584 -4.447 3.200